Enthalpies of isomers of C6H12BN3O2 (calculated, isolated molecules, 298.15 K, machine-learned potential, ±0.5 kcal/mol)

isomer,ΔH relative to the lowest isomer listed (kcal/mol)
CC(C)(C)c1nnc(B(O)O)[nH]1,0.0
CC(C)(C)c1nn[nH]c1B(O)O,18.6